Relaxed molecules: computed positions (Å); atoms in the order of the SMILES, hydrogens last

CC(=O)OC[C@@H](C)P(C)(C)=O

Bonds of each atom but hydrogen, with their lengths:
C1: C2 1.493, H12 1.083, H13 1.087, H14 1.090
C2: C1 1.493, O3 1.204, O4 1.353
O3: C2 1.204
O4: C2 1.353, C5 1.430
C5: O4 1.430, C6 1.527, H15 1.089, H16 1.088
C6: C5 1.527, C7 1.528, P8 1.828, H17 1.095
C7: C6 1.528, H18 1.091, H19 1.088, H20 1.088
P8: C6 1.828, C9 1.803, C10 1.799, O11 1.480
C9: P8 1.803, H21 1.090, H22 1.090, H23 1.087
C10: P8 1.799, H24 1.088, H25 1.090, H26 1.090
O11: P8 1.480

Double bonds: C2=O3, P8=O11

Angles: C1–C2–O3 126°, C1–C2–O4 111°, O3–C2–O4 124°, C2–O4–C5 117°, O4–C5–C6 110°, C5–C6–C7 111°, C5–C6–P8 113°, C7–C6–P8 110°, C6–P8–C9 104°, C6–P8–C10 106°, C6–P8–O11 114°, C9–P8–C10 104°, C9–P8–O11 113°, C10–P8–O11 114°

atom x y z
C1 -0.347 -3.089 1.396
C2 -0.631 -2.307 0.156
O3 -0.185 -2.539 -0.938
O4 -1.455 -1.268 0.423
C5 -1.592 -0.281 -0.602
C6 -0.789 0.968 -0.244
C7 -1.276 1.565 1.076
P8 1.009 0.648 -0.166
C9 1.747 2.283 0.017
C10 1.485 0.128 -1.821
O11 1.399 -0.294 0.907
H12 0.039 -4.066 1.131
H13 -1.237 -3.174 2.014
H14 0.409 -2.529 1.946
H15 -2.651 -0.029 -0.635
H16 -1.295 -0.707 -1.558
H17 -0.944 1.685 -1.057
H18 -2.354 1.727 1.037
H19 -0.802 2.521 1.287
H20 -1.061 0.884 1.897
H21 1.391 2.976 -0.745
H22 2.828 2.178 -0.072
H23 1.521 2.677 1.005
H24 1.059 -0.853 -2.021
H25 2.572 0.051 -1.854
H26 1.155 0.844 -2.573

CC(=O)N[C@@H](O)[C@H](O)CF

Bonds of each atom but hydrogen, with their lengths:
C1: C2 1.506, H11 1.089, H12 1.085, H13 1.087
C2: C1 1.506, O3 1.226, N4 1.355
O3: C2 1.226
N4: C2 1.355, C5 1.459, H14 1.004
C5: N4 1.459, O6 1.398, C7 1.538, H15 1.088
O6: C5 1.398, H16 0.967
C7: C5 1.538, O8 1.409, C9 1.514, H17 1.092
O8: C7 1.409, H18 0.975
C9: C7 1.514, F10 1.388, H19 1.090, H20 1.086
F10: C9 1.388

Double bond: C2=O3

Angles: C1–C2–O3 121°, C1–C2–N4 116°, O3–C2–N4 124°, C2–N4–C5 126°, N4–C5–O6 112°, N4–C5–C7 113°, O6–C5–C7 110°, C5–C7–O8 111°, C5–C7–C9 110°, O8–C7–C9 105°, C7–C9–F10 109°

atom x y z
C1 2.681 1.588 -0.684
C2 1.334 1.109 -0.211
O3 0.537 1.886 0.302
N4 1.083 -0.210 -0.392
C5 -0.033 -0.951 0.185
O6 0.153 -1.216 1.545
C7 -1.391 -0.262 -0.031
O8 -1.682 0.625 1.024
C9 -2.503 -1.289 -0.010
F10 -2.332 -2.170 -1.069
H11 3.333 1.681 0.183
H12 2.564 2.573 -1.124
H13 3.143 0.915 -1.402
H14 1.852 -0.769 -0.716
H15 -0.040 -1.905 -0.339
H16 -0.340 -0.531 2.017
H17 -1.388 0.246 -0.998
H18 -1.028 1.342 0.928
H19 -2.479 -1.861 0.917
H20 -3.465 -0.797 -0.121

N=C(CB(O)O)c1ccc(F)cc1

Bonds of each atom but hydrogen, with their lengths:
N1: C2 1.282, H14 1.019
C2: N1 1.282, C3 1.502, C7 1.486
C3: C2 1.502, B4 1.588, H15 1.089, H16 1.092
B4: C3 1.588, O5 1.360, O6 1.358
O5: B4 1.360, H17 0.961
O6: B4 1.358, H18 0.960
C7: C2 1.486, C8 1.397, C13 1.399
C8: C7 1.397, C9 1.391, H19 1.080
C9: C8 1.391, C10 1.381, H20 1.079
C10: C9 1.381, F11 1.341, C12 1.387
F11: C10 1.341
C12: C10 1.387, C13 1.384, H21 1.079
C13: C7 1.399, C12 1.384, H22 1.080

Double bond: N1=C2
Aromatic bonds: C7:C8, C7:C13, C8:C9, C9:C10, C10:C12, C12:C13

Angles: N1–C2–C3 124°, N1–C2–C7 118°, C3–C2–C7 118°, C2–C3–B4 111°, C3–B4–O5 123°, C3–B4–O6 119°, O5–B4–O6 119°, C2–C7–C8 122°, C2–C7–C13 119°, C8–C7–C13 119°, C7–C8–C9 121°, C8–C9–C10 118°, C9–C10–F11 119°, C9–C10–C12 122°, F11–C10–C12 119°, C10–C12–C13 119°, C7–C13–C12 121°

atom x y z
N1 2.446 -0.090 -0.329
C2 1.322 0.318 0.133
C3 1.009 1.761 0.411
B4 0.263 2.439 -0.816
O5 0.470 2.053 -2.104
O6 -0.597 3.460 -0.568
C7 0.236 -0.681 0.311
C8 -1.076 -0.295 0.594
C9 -2.084 -1.243 0.737
C10 -1.755 -2.578 0.603
F11 -2.719 -3.500 0.745
C12 -0.463 -2.999 0.327
C13 0.527 -2.043 0.181
H14 3.105 0.685 -0.387
H15 0.422 1.889 1.319
H16 1.948 2.299 0.558
H17 1.063 1.302 -2.189
H18 -0.971 3.816 -1.377
H19 -1.333 0.749 0.699
H20 -3.103 -0.959 0.951
H21 -0.254 -4.054 0.235
H22 1.544 -2.332 -0.038

COC(CO)(Cc1cccs1)OC

Bonds of each atom but hydrogen, with their lengths:
C1: O2 1.419, H14 1.086, H15 1.090, H16 1.091
O2: C1 1.419, C3 1.416
C3: O2 1.416, C4 1.524, C6 1.530, O12 1.403
C4: C3 1.524, O5 1.413, H17 1.092, H18 1.087
O5: C4 1.413, H19 0.961
C6: C3 1.530, C7 1.497, H20 1.090, H21 1.089
C7: C6 1.497, C8 1.368, S11 1.721
C8: C7 1.368, C9 1.421, H22 1.080
C9: C8 1.421, C10 1.365, H23 1.079
C10: C9 1.365, S11 1.713, H24 1.076
S11: C7 1.721, C10 1.713
O12: C3 1.403, C13 1.420
C13: O12 1.420, H25 1.087, H26 1.089, H27 1.090

Aromatic bonds: C7:C8, C7:S11, C8:C9, C9:C10, C10:S11

Angles: C1–O2–C3 116°, O2–C3–C4 104°, O2–C3–C6 112°, O2–C3–O12 111°, C4–C3–C6 112°, C4–C3–O12 113°, C6–C3–O12 105°, C3–C4–O5 111°, C3–C6–C7 114°, C6–C7–C8 127°, C6–C7–S11 122°, C8–C7–S11 111°, C7–C8–C9 113°, C8–C9–C10 112°, C9–C10–S11 112°, C7–S11–C10 92°, C3–O12–C13 116°

atom x y z
C1 0.526 -0.598 -2.970
O2 0.758 0.456 -2.049
C3 0.494 0.155 -0.691
C4 0.749 1.477 0.024
O5 -0.145 2.475 -0.424
C6 -0.938 -0.344 -0.490
C7 -1.354 -0.431 0.945
C8 -2.234 0.389 1.597
C9 -2.421 0.036 2.961
C10 -1.678 -1.051 3.320
S11 -0.743 -1.637 2.010
O12 1.316 -0.884 -0.229
C13 2.714 -0.633 -0.243
H14 1.028 -0.316 -3.891
H15 0.940 -1.537 -2.604
H16 -0.539 -0.725 -3.172
H17 1.785 1.778 -0.147
H18 0.584 1.349 1.091
H19 -0.028 2.532 -1.376
H20 -1.021 -1.320 -0.968
H21 -1.609 0.348 -0.997
H22 -2.719 1.222 1.109
H23 -3.073 0.563 3.640
H24 -1.621 -1.530 4.282
H25 3.196 -1.602 -0.143
H26 3.020 -0.171 -1.181
H27 3.015 -0.001 0.592

CS(=O)(=O)/C=C\C(=O)CC1CCC1

Bonds of each atom but hydrogen, with their lengths:
C1: S2 1.762, H14 1.087, H15 1.088, H16 1.088
S2: C1 1.762, O3 1.433, O4 1.436, C5 1.766
O3: S2 1.433
O4: S2 1.436
C5: S2 1.766, C6 1.331, H17 1.081
C6: C5 1.331, C7 1.506, H18 1.084
C7: C6 1.506, O8 1.212, C9 1.502
O8: C7 1.212
C9: C7 1.502, C10 1.509, H19 1.094, H20 1.096
C10: C9 1.509, C11 1.545, C13 1.545, H21 1.091
C11: C10 1.545, C12 1.546, H22 1.086, H23 1.092
C12: C11 1.546, C13 1.545, H24 1.087, H25 1.088
C13: C10 1.545, C12 1.545, H26 1.091, H27 1.088

Double bonds: S2=O3, S2=O4, C5=C6, C7=O8

Angles: C1–S2–O3 109°, C1–S2–O4 108°, C1–S2–C5 104°, O3–S2–O4 120°, O3–S2–C5 107°, O4–S2–C5 108°, S2–C5–C6 122°, C5–C6–C7 125°, C6–C7–O8 119°, C6–C7–C9 117°, O8–C7–C9 124°, C7–C9–C10 113°, C9–C10–C11 119°, C9–C10–C13 118°, C11–C10–C13 88°, C10–C11–C12 88°, C11–C12–C13 88°, C10–C13–C12 88°

atom x y z
C1 -2.012 0.057 -3.348
S2 -1.705 1.517 -2.411
O3 -2.271 2.637 -3.102
O4 -0.319 1.519 -2.037
C5 -2.660 1.286 -0.944
C6 -2.195 0.599 0.097
C7 -0.888 -0.148 0.122
O8 -0.797 -1.207 -0.461
C9 0.220 0.459 0.935
C10 1.471 -0.384 0.963
C11 1.470 -1.713 1.751
C12 2.924 -1.403 2.174
C13 2.650 0.082 1.846
H14 -3.076 -0.010 -3.558
H15 -1.661 -0.797 -2.773
H16 -1.448 0.170 -4.271
H17 -3.623 1.778 -0.951
H18 -2.796 0.529 0.997
H19 0.413 1.448 0.510
H20 -0.160 0.629 1.949
H21 1.813 -0.563 -0.057
H22 1.270 -2.627 1.199
H23 0.794 -1.653 2.606
H24 3.225 -1.653 3.188
H25 3.637 -1.833 1.474
H26 2.286 0.617 2.725
H27 3.440 0.664 1.376

NC(N)c1ccccc1

Bonds of each atom but hydrogen, with their lengths:
N1: C2 1.459, H10 1.014, H11 1.011
C2: N1 1.459, N3 1.454, C4 1.515, H12 1.097
N3: C2 1.454, H13 1.011, H14 1.012
C4: C2 1.515, C5 1.392, C9 1.396
C5: C4 1.392, C6 1.391, H15 1.083
C6: C5 1.391, C7 1.390, H16 1.081
C7: C6 1.390, C8 1.393, H17 1.080
C8: C7 1.393, C9 1.389, H18 1.081
C9: C4 1.396, C8 1.389, H19 1.082

Aromatic bonds: C4:C5, C4:C9, C5:C6, C6:C7, C7:C8, C8:C9

Angles: N1–C2–N3 106°, N1–C2–C4 114°, N3–C2–C4 110°, C2–C4–C5 120°, C2–C4–C9 121°, C5–C4–C9 119°, C4–C5–C6 121°, C5–C6–C7 120°, C6–C7–C8 120°, C7–C8–C9 120°, C4–C9–C8 120°

atom x y z
N1 1.549 1.366 1.471
C2 0.578 1.478 0.388
N3 1.317 1.986 -0.756
C4 -0.104 0.175 0.025
C5 -1.388 -0.092 0.493
C6 -2.004 -1.310 0.223
C7 -1.339 -2.272 -0.528
C8 -0.057 -2.010 -1.005
C9 0.556 -0.794 -0.732
H10 2.259 0.696 1.198
H11 1.098 1.004 2.300
H12 -0.197 2.168 0.745
H13 1.745 2.868 -0.508
H14 0.699 2.140 -1.542
H15 -1.909 0.659 1.074
H16 -3.001 -1.504 0.594
H17 -1.815 -3.218 -0.741
H18 0.463 -2.755 -1.591
H19 1.548 -0.582 -1.109